**Conformers (calculated, isolated molecules, atoms numbered as in the SMILES, hydrogens last, from a machine-learned potential, ±0.4 kJ/mol)**

**N[C@](O)(CC(F)(F)F)[C@@H]1CO1**

| conformer | shape | relative energy (kJ/mol) |
| --- | --- | --- |
| 1 | H12-N1-C2-O3 63°; N1-C2-O3-H14 168°; N1-C2-C4-C5 74°; C2-C4-C5-F6 72°; N1-C2-C9-C10 -91° | 0.0 |
| 2 | H12-N1-C2-O3 -56°; N1-C2-O3-H14 164°; N1-C2-C4-C5 -172°; C2-C4-C5-F6 -172°; N1-C2-C9-C10 -83° | 0.3 |
| 3 | H12-N1-C2-O3 68°; N1-C2-O3-H14 157°; N1-C2-C4-C5 -45°; C2-C4-C5-F6 -171°; N1-C2-C9-C10 -87°; hydrogen bond O3-H···O11 2.11 Å | 1.5 |
| 4 | H12-N1-C2-O3 -64°; N1-C2-O3-H14 68°; N1-C2-C4-C5 -51°; C2-C4-C5-F6 -169°; N1-C2-C9-C10 20° | 1.8 |
| 5 | H12-N1-C2-O3 -80°; N1-C2-O3-H14 -27°; N1-C2-C4-C5 -72°; C2-C4-C5-F6 -67°; N1-C2-C9-C10 36° | 4.5 |

**N[C@](O)(CC(F)(F)F)[N+](=O)[O-]**

| conformer | shape | relative energy (kJ/mol) |
| --- | --- | --- |
| 1 | H12-N1-C2-O3 -46°; N1-C2-O3-H14 154°; N1-C2-C4-C5 -174°; C2-C4-C5-F6 70°; N1-C2-N9-O10 -136°; hydrogen bond O3-H···O10 2.07 Å | 0.0 |
| 2 | H12-N1-C2-O3 -177°; N1-C2-O3-H14 150°; N1-C2-C4-C5 53°; C2-C4-C5-F6 -74°; N1-C2-N9-O10 -143°; hydrogen bond O3-H···O10 1.99 Å | 3.5 |
| 3 | H12-N1-C2-O3 -80°; N1-C2-O3-H14 -11°; N1-C2-C4-C5 -55°; C2-C4-C5-F6 -171°; N1-C2-N9-O10 166° | 6.0 |
| 4 | H12-N1-C2-O3 -176°; N1-C2-O3-H14 51°; N1-C2-C4-C5 68°; C2-C4-C5-F6 -52°; N1-C2-N9-O10 -105° | 6.2 |
| 5 | H12-N1-C2-O3 59°; N1-C2-O3-H14 62°; N1-C2-C4-C5 177°; C2-C4-C5-F6 47°; N1-C2-N9-O10 73° | 7.6 |

**N[C@](O)(CC(F)(F)F)c1ccc(Cl)cc1**

| conformer | shape | relative energy (kJ/mol) |
| --- | --- | --- |
| 1 | H16-N1-C2-O3 -55°; N1-C2-O3-H18 -69°; N1-C2-C4-C5 60°; C2-C4-C5-F6 54°; N1-C2-C9-C10 -142° | 0.0 |
| 2 | H16-N1-C2-O3 51°; N1-C2-O3-H18 -164°; N1-C2-C4-C5 -176°; C2-C4-C5-F6 70°; N1-C2-C9-C10 -129° | 3.3 |
| 3 | H16-N1-C2-O3 52°; N1-C2-O3-H18 61°; N1-C2-C4-C5 69°; C2-C4-C5-F6 73°; N1-C2-C9-C10 32° | 3.8 |
| 4 | H16-N1-C2-O3 -76°; N1-C2-O3-H18 -45°; N1-C2-C4-C5 47°; C2-C4-C5-F6 166°; N1-C2-C9-C10 -130° | 6.6 |
| 5 | H16-N1-C2-O3 -75°; N1-C2-O3-H18 -35°; N1-C2-C4-C5 -74°; C2-C4-C5-F6 170°; N1-C2-C9-C10 -152° | 6.9 |